## Geometry (computed, isolated molecules, Å, at the energy minimum)

37
C11H16F3N5OS
C -3.0222 -1.2864 -2.0083
H -2.7433 0.4992 0.1529
C 0.8330 1.3971 0.7726
C 4.4606 -1.5931 2.1177
H 1.3516 2.4000 2.6045
C 0.3664 0.0454 -1.3366
H -4.8104 -1.5306 -3.1198
C 2.7315 -0.5511 2.6707
O -3.4513 -1.6321 -0.9202
N -1.8300 -0.6399 -2.1322
C -3.7412 -1.5844 -3.2984
H -1.0964 -1.1016 -0.2803
C 1.2534 0.2339 -0.1119
H 1.2403 -0.6861 0.4767
C -1.7691 0.8781 -0.1606
S -0.8791 1.2202 1.3747
H 0.4207 0.9235 -1.9840
N 1.7572 0.3862 2.8818
F -2.7526 3.0193 -0.1671
H 0.8589 0.0173 3.1499
N 2.7301 -1.7661 3.2521
H -3.4657 -0.9002 -4.0982
N 3.8148 -0.4037 1.9314
C 1.7093 1.5535 2.0182
H 5.4030 -1.8209 1.6520
C -2.0550 2.1672 -0.9161
H -1.6028 -0.2153 -3.0136
H 2.7303 1.7619 1.7055
H -3.4969 -2.5993 -3.6083
N 3.8589 -2.4562 2.9021
H 2.0810 -2.1603 3.9063
F -2.7801 1.9461 -2.0242
H 0.8947 2.3324 0.2147
H 0.7330 -0.8050 -1.9129
C -1.0788 -0.2471 -0.9585
F -0.9416 2.8041 -1.3113
H 2.2879 0.3939 -0.4212
SMILES: CC(=O)N[C@H]1CC[C@H](CNc2ncn[nH]2)S[C@H]1C(F)(F)F

37
C11H16F3N5OS
H -5.0361 0.3972 -2.1575
F 0.5723 2.1542 3.0748
O 1.4445 -2.1786 1.8368
H -3.1999 -2.8232 -3.7370
C 3.0656 -1.9483 3.5777
C 1.8952 -0.0579 -0.3245
N -2.3632 -0.9140 -3.2196
C -0.3034 0.7117 -1.2902
H 2.9748 -0.0484 -0.4783
H -0.6542 0.9706 -3.3790
C -0.9927 1.4247 -2.4496
S -0.7851 1.5711 0.2337
H 3.5216 -2.8960 3.3047
N -4.5463 -1.4562 -2.9173
C 1.6292 0.5286 1.0630
H -0.6794 -0.3126 -1.2382
H 1.4488 0.2175 -2.4017
C -3.3626 -1.8383 -3.3366
H -0.7105 2.4782 -2.4602
C -0.1423 1.0504 2.8081
H 1.9556 1.5694 1.0708
H 3.8382 -1.2458 3.8814
H 1.5768 -1.1004 -0.3265
H 2.9947 0.4099 2.6761
C 0.1278 0.5256 1.4060
C 2.2395 -1.4586 2.4160
N -2.4450 1.3509 -2.4305
C -2.9937 0.1188 -2.6942
C 1.2054 0.6992 -1.4513
F -1.4267 1.3591 2.9931
H 1.5683 1.7297 -1.4998
N -4.2913 -0.1802 -2.4991
H -0.2601 -0.4922 1.3677
N 2.4316 -0.1559 2.0680
F 0.1742 0.1453 3.7412
H -2.8672 1.8216 -1.6451
H 2.3959 -2.1270 4.4169
SMILES: CC(=O)N[C@H]1CC[C@H](CNc2ncn[nH]2)S[C@@H]1C(F)(F)F

37
C11H16F3N5OS
C -1.6629 -1.7172 0.1706
H 0.6691 2.1883 1.3252
H -0.9825 3.8278 -2.7801
H -3.0592 -1.9505 1.7080
C -0.4759 4.4577 -2.0523
C -0.4971 0.4407 0.8232
N -2.0730 -2.0331 1.5340
C 1.3669 1.5002 -0.5635
C -1.4774 -3.1167 2.1302
H -1.2728 1.0140 0.3076
C -0.2000 -4.6868 2.6589
N -0.3952 -3.7331 1.6993
H -1.5340 -2.6307 -0.4141
C 0.4906 3.6944 -1.1813
H 1.5619 0.6769 1.4064
H 2.3094 2.0368 -0.4524
C 0.8084 1.2258 0.8345
H -2.6687 -3.4147 3.8741
O 1.2234 4.2496 -0.3800
H 0.0733 5.2394 -2.5706
H 2.2919 -0.4226 -0.6703
H -1.2149 4.9371 -1.4138
C 1.6346 0.1850 -1.2951
H -2.4565 -1.1216 -0.2807
H 0.4066 -1.5167 0.6495
F 2.8329 -0.8189 -3.0547
F 3.4308 1.1599 -2.4566
H -0.8352 0.2866 1.8494
C 2.3761 0.3542 -2.6100
F 1.6141 0.8729 -3.5788
N -1.0758 -4.7010 3.6362
N -1.9030 -3.6724 3.2808
N 0.4893 2.3461 -1.3438
H -0.1587 1.9132 -1.9788
C -0.3635 -0.9191 0.1573
H 0.6137 -5.3890 2.6237
S 0.1134 -0.7627 -1.5919
SMILES: CC(=O)N[C@H]1CC[C@@H](CNc2ncn[nH]2)S[C@H]1C(F)(F)F